Calculated bonds broken and formed (isolated molecules, 298.15 K, bond dissociation enthalpies in kJ/mol, ±2 kJ/mol):

C#Cc1[nH]ccc1S + Cl (hydrogen chloride) → C#Cc1[nH]c(Cl)cc1S + [H][H] (hydrogen); broken C-H in C#Cc1[nH]ccc1S 501.8, Cl-H in Cl (hydrogen chloride) 431.1; formed C-Cl in C#Cc1[nH]c(Cl)cc1S 423.7, H-H in [H][H] (hydrogen) 435.4; ΔH 932.9 - 859.1 = 73.8 kJ/mol